Calculated proton affinities of FC(F)CCS (isolated molecules, 298.15 K, from a machine-learned potential, ±1.8 kJ/mol)

{"ion_formed": "FC(F)CC[SH2+]", "atom": "S", "proton_affinity_kj_per_mol": 788}